# Interaction energies, computed (isolated molecules, molecules kept rigid in the shapes that they have in contact, zero with the same shapes far apart, from a machine-learned potential, ±0.1 kcal/mol)

## COC(=S)CBr and C=O, S···C

distance (Å)	energy (kcal/mol)
3.21	-2.3
3.41	-3.9
3.61	-4.3
3.81	-4.1
4.01	-3.6
4.31	-2.8
4.61	-2.2
5.11	-1.4
5.61	-0.9
6.61	-0.4
7.61	-0.2
9.61	-0.1

## C#CCP(C)C and CS, C···S

distance (Å)	energy (kcal/mol)
3.42	-1.7
3.62	-3.1
3.82	-3.4
4.02	-3.2
4.22	-2.8
4.52	-2.2
4.82	-1.6
5.32	-1.0
5.82	-0.6
6.82	-0.2
7.82	-0.1
9.82	0.0

## CCC1=CC1 and CF, C···C

distance (Å)	energy (kcal/mol)
3.25	-0.8
3.45	-2.1
3.65	-2.4
3.85	-2.3
4.05	-1.9
4.35	-1.5
4.65	-1.1
5.15	-0.6
5.65	-0.4
6.65	-0.2
7.65	-0.1
9.65	0.0

## F and C1CO1, H···O

distance (Å)	energy (kcal/mol)
1.26	-0.3
1.46	-8.6
1.66	-10.3
1.86	-9.5
2.06	-8.0
2.36	-5.7
2.66	-4.0
3.16	-2.3
3.66	-1.4
4.66	-0.6
5.66	-0.3
7.66	-0.1

## O[C@@H]1CCN=N1 and CC(C)=O, H···O

distance (Å)	energy (kcal/mol)
1.48	-4.6
1.68	-9.3
1.88	-10.3
2.08	-9.8
2.28	-8.6
2.58	-6.8
2.88	-5.2
3.38	-3.3
3.88	-2.2
4.88	-1.0
5.88	-0.5
7.88	-0.2

## CC(=O)[O-] and NC(N)=O, O···H

distance (Å)	energy (kcal/mol)
1.41	-20.4
1.61	-31.8
1.81	-34.3
2.01	-33.0
2.21	-30.2
2.51	-25.5
2.81	-21.3
3.31	-16.1
3.81	-12.5
4.81	-8.2
5.81	-5.7
7.81	-3.3